Distorted molecules: calculated positions (Å), relaxed positions (Å), forces (eV/Å, ±0.009) and work on the way back, half of force times distance (eV); atoms in the order of the SMILES, hydrogens last

# CC(C)(C)/C=C/OCc1ccco1

atom x y z x0 y0 z0 Fx Fy Fz work
C1 -0.065 2.124 -2.663 -0.100 2.175 -2.642 2.129 7.362 3.230 0.184
C2 0.660 2.099 -1.271 0.707 2.068 -1.344 3.632 -11.829 -7.015 0.525
C3 0.558 3.150 -0.575 0.464 3.315 -0.502 -4.153 13.512 9.198 1.646
C4 2.437 2.002 -1.593 2.196 1.981 -1.694 -10.593 -3.155 -12.285 1.930
C5 0.295 0.741 -0.550 0.306 0.798 -0.635 4.563 -0.064 -11.589 0.516
C6 -0.156 0.691 0.560 -0.205 0.742 0.598 -4.610 -0.995 10.234 0.282
O7 -0.572 -0.414 1.322 -0.582 -0.365 1.292 0.952 1.990 -0.867 0.057
C8 -0.319 -1.581 0.600 -0.387 -1.604 0.626 -8.409 -1.458 4.542 0.362
C9 -0.946 -2.694 1.483 -0.815 -2.701 1.518 5.738 2.299 1.499 0.394
C10 -1.910 -3.575 1.582 -1.914 -3.496 1.541 -0.927 2.454 -2.862 0.157
C11 -1.724 -4.341 2.637 -1.750 -4.378 2.656 0.432 -5.790 5.943 0.158
C12 -0.435 -3.968 3.282 -0.563 -4.045 3.219 -9.971 -5.706 -2.210 0.927
O13 0.002 -3.024 2.721 0.024 -3.028 2.539 3.128 8.003 -6.539 0.613
H14 0.202 3.148 -3.255 0.206 3.055 -3.211 -0.376 -2.070 1.513 0.129
H15 -1.052 2.241 -2.427 -1.166 2.255 -2.428 -2.851 0.000 0.283 0.162
H16 0.110 1.445 -3.318 0.056 1.296 -3.270 1.217 -4.944 -3.631 0.248
H17 1.041 3.293 0.445 1.041 3.289 0.422 -0.120 -1.117 -1.100 0.015
H18 0.851 4.171 -1.000 0.768 4.200 -1.063 -0.374 -1.499 -0.251 0.002
H19 -0.636 3.430 -0.177 -0.591 3.425 -0.249 2.608 -0.784 -1.238 0.105
H20 2.775 1.823 -0.815 2.800 1.920 -0.789 6.311 -2.225 12.708 0.136
H21 2.339 1.082 -2.293 2.401 1.098 -2.301 1.011 1.519 1.129 0.039
H22 2.384 2.831 -2.128 2.507 2.861 -2.258 1.339 3.769 -1.933 0.265
H23 0.454 -0.211 -1.161 0.463 -0.113 -1.202 -0.030 1.626 0.659 0.066
H24 -0.384 1.574 1.084 -0.377 1.625 1.196 -0.156 0.870 0.906 0.072
H25 -0.984 -1.596 -0.205 -0.981 -1.633 -0.291 -0.232 -0.050 -2.163 0.094
H26 0.610 -1.744 0.505 0.668 -1.715 0.363 6.796 -1.182 -1.419 0.281
H27 -2.684 -3.353 0.899 -2.739 -3.454 0.851 -1.183 -0.894 -0.477 0.089
H28 -2.449 -5.235 2.941 -2.421 -5.150 2.990 1.918 2.159 -0.496 0.106
H29 -0.109 -4.364 4.111 -0.019 -4.421 4.065 2.213 -1.799 4.231 0.054

Sum of the work: 9.614 eV. Energy above the relaxed shape: 9.461 eV

# CC(=O)C[C@H](O)/C=C\c1ccc([N+](=O)[O-])cc1

atom x y z x0 y0 z0 Fx Fy Fz work
C1 -4.514 -1.838 0.099 -4.559 -1.851 0.099 -1.927 0.026 -1.324 0.043
C2 -3.093 -1.847 0.382 -3.091 -1.812 0.416 0.029 1.331 1.390 0.047
O3 -2.363 -2.776 0.182 -2.357 -2.746 0.157 0.956 -1.230 -0.469 -0.010
C4 -2.634 -0.606 1.069 -2.568 -0.553 1.070 2.413 2.089 0.499 0.135
C5 -1.018 -0.465 1.111 -1.048 -0.465 1.082 -1.616 0.110 -0.854 0.037
O6 -0.430 -1.501 1.832 -0.483 -1.543 1.816 -1.540 -3.858 -1.424 0.133
C7 -0.581 0.827 1.702 -0.608 0.818 1.722 -7.633 -4.061 3.940 0.161
C8 0.396 1.489 1.369 0.440 1.565 1.353 6.572 5.039 -2.067 0.353
C9 1.393 1.187 0.305 1.413 1.263 0.293 -0.582 4.786 -0.050 0.176
C10 1.849 -0.061 -0.001 1.852 -0.042 0.037 -1.876 -2.857 2.659 0.021
C11 2.735 -0.340 -0.920 2.774 -0.293 -0.969 3.413 1.719 -4.333 0.213
C12 3.263 0.860 -1.727 3.259 0.773 -1.710 0.515 -10.463 1.134 0.464
N13 4.232 0.473 -2.772 4.237 0.514 -2.772 0.159 4.735 -0.975 0.097
O14 4.607 -0.628 -2.966 4.582 -0.644 -2.956 0.083 -2.785 0.435 0.023
O15 4.645 1.443 -3.448 4.649 1.473 -3.410 -0.402 -0.440 0.490 0.002
C16 2.870 2.021 -1.433 2.865 2.081 -1.470 -2.023 7.580 0.784 0.218
C17 1.895 2.329 -0.400 1.945 2.315 -0.460 1.591 -4.853 -0.855 0.099
H18 -5.123 -1.482 0.939 -5.143 -1.491 0.944 0.301 -0.015 -0.250 -0.004
H19 -4.840 -2.803 -0.224 -4.857 -2.860 -0.167 -0.230 -0.815 0.167 0.030
H20 -4.738 -1.221 -0.791 -4.758 -1.182 -0.738 0.242 0.210 0.570 0.017
H21 -2.979 -0.543 2.135 -2.946 -0.535 2.098 0.030 -0.242 -0.947 0.017
H22 -3.015 0.309 0.528 -3.001 0.314 0.564 0.127 -0.912 0.562 0.009
H23 -0.653 -0.473 0.074 -0.692 -0.496 0.047 -0.284 -0.154 -0.043 0.008
H24 -0.855 -2.378 1.345 -0.808 -2.343 1.382 1.594 2.952 1.790 0.122
H25 -1.203 1.173 2.593 -1.214 1.168 2.550 0.709 -0.374 -1.280 0.025
H26 0.519 2.467 1.872 0.597 2.504 1.870 0.323 -0.601 -0.369 0.002
H27 1.473 -0.924 0.594 1.489 -0.856 0.649 0.166 0.845 -0.329 0.021
H28 3.085 -1.358 -1.149 3.127 -1.291 -1.177 -0.162 0.750 0.122 0.020
H29 3.274 2.838 -2.054 3.277 2.882 -2.063 -0.246 -0.255 0.505 -0.008
H30 1.680 3.317 -0.204 1.627 3.329 -0.254 -0.704 1.743 0.519 0.016

Sum of the work: 2.487 eV. Energy above the relaxed shape: 2.472 eV

# CS(=O)(=O)c1ccc(B(O)O)[nH]1

atom x y z x0 y0 z0 Fx Fy Fz work
C1 2.103 2.367 0.162 2.124 2.406 0.090 1.039 -1.003 -1.346 0.040
S2 1.575 1.096 1.266 1.697 1.205 1.311 13.658 2.304 2.400 1.013
O3 0.737 1.605 2.204 0.762 1.814 2.214 -4.552 3.044 4.509 0.284
O4 2.962 0.635 1.792 2.912 0.617 1.783 -4.606 0.318 -2.041 0.121
C5 0.738 0.042 0.519 0.805 0.002 0.430 -3.119 -5.882 -5.614 0.263
C6 1.169 -1.015 -0.355 1.235 -1.042 -0.366 4.232 -0.289 0.116 0.143
C7 0.103 -1.685 -0.855 0.071 -1.664 -0.858 -3.728 2.930 2.486 0.087
C8 -1.107 -0.992 -0.315 -1.037 -0.991 -0.353 9.556 1.824 0.702 0.322
B9 -2.444 -1.195 -0.461 -2.562 -1.216 -0.502 -10.231 -1.570 -1.669 0.654
O10 -3.377 -0.297 0.093 -3.375 -0.333 0.140 1.523 -0.563 -0.145 0.008
O11 -3.086 -2.246 -1.221 -3.119 -2.229 -1.224 -9.598 11.600 8.305 0.245
N12 -0.624 0.124 0.448 -0.555 0.028 0.421 2.000 -5.482 -3.017 0.373
H13 2.667 3.123 0.692 2.655 3.196 0.617 -0.203 -0.034 0.420 -0.016
H14 1.225 2.735 -0.285 1.214 2.791 -0.361 -1.037 0.929 -0.675 0.057
H15 2.778 1.965 -0.649 2.766 1.940 -0.651 -0.800 0.137 0.987 0.002
H16 2.315 -1.384 -0.649 2.260 -1.313 -0.543 -3.199 1.501 1.336 0.212
H17 0.085 -2.564 -1.391 0.043 -2.523 -1.510 0.002 -1.518 -1.180 0.039
H18 -4.280 -0.563 -0.064 -4.305 -0.535 0.022 -0.117 -0.167 -0.145 -0.007
H19 -2.550 -2.719 -1.553 -2.476 -2.809 -1.632 11.138 -10.323 -7.220 1.162
H20 -1.184 0.759 0.871 -1.113 0.657 0.974 -1.960 2.245 1.791 -0.092

Sum of the work: 4.910 eV. Energy above the relaxed shape: 4.547 eV